**Conformers, computed (gas phase, atoms numbered as in the SMILES, hydrogens last, from a machine-learned potential, ±0.4 kJ/mol)**

**CC(=O)[C@H]1C(=O)NC(=O)[C@H]1C1CCC1**

| conformer | shape | ΔE (kJ/mol) |
| --- | --- | --- |
| 1 | C1-C2-C4-C5 98°; C8-C10-C11-C12 -78° | 0.0 |
| 2 | C1-C2-C4-C5 97°; C8-C10-C11-C12 -178° | 4.0 |
| 3 | C1-C2-C4-C5 -35°; C8-C10-C11-C12 -169° | 4.9 |
| 4 | C1-C2-C4-C5 -24°; C8-C10-C11-C12 -63° | 4.9 |
| 5 | C1-C2-C4-C5 -5°; C8-C10-C11-C12 50° | 5.6 |

**CC(=O)[C@H]1C(=O)NC(=O)[C@@H]1C1CCC1**

| conformer | shape | ΔE (kJ/mol) |
| --- | --- | --- |
| 1 | C1-C2-C4-C5 74°; C8-C10-C11-C12 175° | 0.0 |
| 2 | C1-C2-C4-C5 75°; C8-C10-C11-C12 -65° | 0.7 |
| 3 | C1-C2-C4-C5 75°; C8-C10-C11-C12 -48° | 1.6 |
| 4 | C1-C2-C4-C5 75°; C8-C10-C11-C12 -70° | 5.4 |

**CC(=O)[C@H]1C(=O)NC(=O)[C@H]1[C@H]1CO1**

| conformer | shape | ΔE (kJ/mol) |
| --- | --- | --- |
| 1 | C1-C2-C4-C5 -18°; C8-C10-C11-C12 -23° | 0.0 |
| 2 | C1-C2-C4-C5 118°; C8-C10-C11-C12 52° | 6.2 |
| 3 | C1-C2-C4-C5 -34°; C8-C10-C11-C12 -164° | 14.3 |